## Geometry of COC/C=N/C[N+](=O)[O-], C4H8N2O3, calculated (isolated molecules, Å, at the energy minimum)

17
COC/C=N/C[N+](=O)[O-]
C -0.3545 2.3622 0.5928
O -1.5963 1.8408 0.1467
C -1.7538 0.4879 0.5032
C -0.8310 -0.3787 -0.2999
N -0.0660 -1.2264 0.2539
C 0.7973 -1.9633 -0.6217
N 2.2172 -1.5039 -0.4001
O 3.0782 -2.3664 -0.3726
O 2.4030 -0.3034 -0.3115
H -0.3285 3.4052 0.2945
H 0.4918 1.8346 0.1468
H -0.2759 2.2917 1.6806
H -2.7879 0.2278 0.2763
H -1.5666 0.3216 1.5676
H -0.8354 -0.2125 -1.3832
H 0.7931 -3.0209 -0.3860
H 0.6156 -1.7962 -1.6875

Rotational constants (GHz): 3.718, 0.795, 0.682